Bond strengths, computed (isolated molecules, 298.15 K, machine-learned potential, ±2 kJ/mol)

Cc1ccc(C(=O)O)nc1

bond,radicals formed,bond dissociation enthalpy (kJ/mol)
C-C,[CH3] + O=C(O)c1cc[c]cn1,441
C-C,Cc1cc[c]nc1 + O=[C]O,432
C-O,Cc1ccc([C]=O)nc1 + [OH],472
C-H,[CH2]c1ccc(C(=O)O)nc1 + [H],375
C-H,Cc1[c]cc(C(=O)O)nc1 + [H],470
C-H,Cc1c[c]c(C(=O)O)nc1 + [H],483
O-H,Cc1ccc(C([O])=O)nc1 + [H],472
C-H,Cc1[c]nc(C(=O)O)cc1 + [H],455

Cc1ccc(C(C)(C)C)nc1

bond,radicals formed,bond dissociation enthalpy (kJ/mol)
C-C,[CH3] + CC(C)(C)c1cc[c]cn1,436
C-C,Cc1cc[c]nc1 + C[C](C)C,401
C-C,C[C](C)c1ccc(C)cn1 + [CH3],318
C-H,[CH2]c1ccc(C(C)(C)C)nc1 + [H],375
C-H,Cc1[c]cc(C(C)(C)C)nc1 + [H],466
C-H,Cc1c[c]c(C(C)(C)C)nc1 + [H],466
C-H,[CH2]C(C)(C)c1ccc(C)cn1 + [H],428
C-H,Cc1[c]nc(C(C)(C)C)cc1 + [H],443

Cc1ccc(C(F)(F)F)nc1

bond,radicals formed,bond dissociation enthalpy (kJ/mol)
C-C,[CH3] + FC(F)(F)c1cc[c]cn1,439
C-C,Cc1cc[c]nc1 + F[C](F)F,438
C-F,Cc1ccc([C](F)F)nc1 + [F],499
C-H,[CH2]c1ccc(C(F)(F)F)nc1 + [H],377
C-H,Cc1[c]cc(C(F)(F)F)nc1 + [H],471
C-H,Cc1c[c]c(C(F)(F)F)nc1 + [H],478
C-H,Cc1[c]nc(C(F)(F)F)cc1 + [H],450